## Computed acidities of CC(=O)CC(=O)c1cccc(-c2ccccc2)c1 (isolated molecules, 298.15 K, from a machine-learned potential, ±0.7 kcal/mol)

| ion formed | atom | deprotonation enthalpy (kcal/mol) |
| --- | --- | --- |
| CC(=O)[CH-]C(=O)c1cccc(-c2ccccc2)c1 | C | 336.7 |
| [CH2-]C(=O)CC(=O)c1cccc(-c2ccccc2)c1 | C | 353.2 |